Bond dissociation enthalpies (computed, gas phase, 298.15 K, ±2 kJ/mol)

CC(=O)COC(=O)CC#N

bond: radicals formed; bond dissociation enthalpy (kJ/mol)
C-C: [CH2]C(=O)OCC(C)=O + [C]#N; 474
C-O: CC(=O)C[O] + N#CC[C]=O; 420
C-H: [CH2]C(=O)COC(=O)CC#N + [H]; 405
C-H: CC(=O)[CH]OC(=O)CC#N + [H]; 383
C-H: CC(=O)COC(=O)[CH]C#N + [H]; 382
C-C: [CH3] + N#CCC(=O)OC[C]=O; 362
C-O: [CH2]C(C)=O + N#CCC([O])=O; 354
C-C: CC(=O)CO[C]=O + [CH2]C#N; 354
C-C: C[C]=O + [CH2]OC(=O)CC#N; 346

CC(=O)CCC(O)C(N)O

O-H: CC(=O)CCC(O)C(N)[O] + [H]; 451
O-H: CC(=O)CCC([O])C(N)O + [H]; 449
N-H: CC(=O)CCC(O)C([NH])O + [H]; 426
C-O: CC(=O)CC[CH]C(N)O + [OH]; 414
C-H: CC(=O)C[CH]C(O)C(N)O + [H]; 413
C-H: [CH2]C(=O)CCC(O)C(N)O + [H]; 404
C-O: CC(=O)CCC(O)[CH]N + [OH]; 398
C-H: CC(=O)CC[C](O)C(N)O + [H]; 393
C-H: CC(=O)CCC(O)[C](N)O + [H]; 390
C-H: CC(=O)[CH]CC(O)C(N)O + [H]; 380
C-N: CC(=O)CCC(O)[CH]O + [NH2]; 372
C-C: [CH2]CC(C)=O + NC(O)[CH]O; 366
C-C: [CH3] + NC(O)C(O)CC[C]=O; 363
C-C: [CH2]C(C)=O + [CH2]C(O)C(N)O; 362
C-C: C[C]=O + [CH2]CC(O)C(N)O; 360
C-C: CC(=O)CC[CH]O + N[CH]O; 352

CN(CC1CC1)C(=O)CCF

C-F: [CH2]CC(=O)N(C)CC1CC1 + [F]; 474
C-H: CN(CC1[CH]C1)C(=O)CCF + [H]; 455
C-H: CN(C[C]1CC1)C(=O)CCF + [H]; 445
C-H: CN(CC1CC1)C(=O)C[CH]F + [H]; 422
C-H: CN(CC1CC1)C(=O)[CH]CF + [H]; 403
C-H: CN([CH]C1CC1)C(=O)CCF + [H]; 388
C-C: [CH2]N(C)C(=O)CCF + [CH]1CC1; 387
C-N: C[N]CC1CC1 + O=[C]CCF; 385
C-H: [CH2]N(CC1CC1)C(=O)CCF + [H]; 384
C-N: [CH3] + O=C(CCF)[N]CC1CC1; 375
C-C: [CH2]C(=O)N(C)CC1CC1 + [CH2]F; 373
C-N: C[N]C(=O)CCF + [CH2]C1CC1; 369
C-C: CN([C]=O)CC1CC1 + [CH2]CF; 361

CC1CCC(S)C(N(C)C)C1

C-H: [CH2]C1CCC(S)C(N(C)C)C1 + [H]; 426
C-H: CC1[CH]CC(S)C(N(C)C)C1 + [H]; 416
C-H: CC1C[CH]C(S)C(N(C)C)C1 + [H]; 416
C-H: CC1[CH]C(N(C)C)C(S)CC1 + [H]; 415
C-H: C[C]1CCC(S)C(N(C)C)C1 + [H]; 408
C-H: CC1CC[C](S)C(N(C)C)C1 + [H]; 383
C-H: [CH2]N(C)C1CC(C)CCC1S + [H]; 383
C-H: CC1CCC(S)[C](N(C)C)C1 + [H]; 380
C-C: [CH3] + CN(C)C1C[CH]CCC1S; 374
S-H: CC1CCC([S])C(N(C)C)C1 + [H]; 367
C-N: CC1C[CH]C(S)CC1 + C[N]C; 330
C-N: C[N]C1CC(C)CCC1S + [CH3]; 320
C-S: CC1CC[CH]C(N(C)C)C1 + [SH]; 317

COc1ccc(C2CCC2CC(C)=O)cc1

C-H: COc1[c]cc(C2CCC2CC(C)=O)cc1 + [H]; 471
C-H: COc1c[c]c(C2CCC2CC(C)=O)cc1 + [H]; 468
C-C: COc1cc[c]cc1 + CC(=O)CC1[CH]CC1; 444
C-O: C[O] + CC(=O)CC1CCC1c1cc[c]cc1; 427
C-H: COc1ccc(C2C[CH]C2CC(C)=O)cc1 + [H]; 418
C-H: COc1ccc(C2[CH]CC2CC(C)=O)cc1 + [H]; 416
C-H: COc1ccc(C2CC[C]2CC(C)=O)cc1 + [H]; 414
C-H: [CH2]Oc1ccc(C2CCC2CC(C)=O)cc1 + [H]; 409
C-H: [CH2]C(=O)CC1CCC1c1ccc(OC)cc1 + [H]; 406
C-H: COc1ccc(C2CCC2[CH]C(C)=O)cc1 + [H]; 385
C-H: COc1ccc([C]2CCC2CC(C)=O)cc1 + [H]; 367
C-C: COc1ccc(C2[CH]CC2)cc1 + [CH2]C(C)=O; 363
C-C: COc1ccc(C2CCC2C[C]=O)cc1 + [CH3]; 355
C-C: [CH2]C1CCC1c1ccc(OC)cc1 + C[C]=O; 349
C-O: [CH3] + CC(=O)CC1CCC1c1ccc([O])cc1; 266

CCN(C)C(=O)CO

O-H: CCN(C)C(=O)C[O] + [H]; 458
C-H: [CH2]CN(C)C(=O)CO + [H]; 428
C-H: C[CH]N(C)C(=O)CO + [H]; 395
C-N: CC[N]C + O=[C]CO; 393
C-O: [CH2]C(=O)N(C)CC + [OH]; 392
C-H: [CH2]N(CC)C(=O)CO + [H]; 386
C-N: [CH2]C + C[N]C(=O)CO; 381
C-N: CC[N]C(=O)CO + [CH3]; 376
C-H: CCN(C)C(=O)[CH]O + [H]; 356
C-C: CCN(C)[C]=O + [CH2]O; 355
C-C: [CH3] + [CH2]N(C)C(=O)CO; 345

O=C(CCO)C(=O)Cc1ccccc1

C-H: O=C(CCO)C(=O)Cc1[c]cccc1 + [H]; 475
C-H: O=C(CCO)C(=O)Cc1cc[c]cc1 + [H]; 473
C-H: O=C(CCO)C(=O)Cc1c[c]ccc1 + [H]; 472
O-H: [O]CCC(=O)C(=O)Cc1ccccc1 + [H]; 449
C-C: [CH2]C(=O)C(=O)CCO + [c]1ccccc1; 401
C-O: [CH2]CC(=O)C(=O)Cc1ccccc1 + [OH]; 400
C-H: O=C(C[CH]O)C(=O)Cc1ccccc1 + [H]; 391
C-H: O=C([CH]CO)C(=O)Cc1ccccc1 + [H]; 385
C-C: O=[C]C(=O)Cc1ccccc1 + [CH2]CO; 358
C-H: O=C([CH]c1ccccc1)C(=O)CCO + [H]; 343
C-C: [CH2]C(=O)C(=O)Cc1ccccc1 + [CH2]O; 341
C-C: O=[C]CCO + O=[C]Cc1ccccc1; 313
C-C: O=[C]C(=O)CCO + [CH2]c1ccccc1; 301

NCCNC(=O)c1cccc(Cl)c1

C-H: NCCNC(=O)c1cc[c]c(Cl)c1 + [H]; 479
C-H: NCCNC(=O)c1[c]c(Cl)ccc1 + [H]; 472
C-H: NCCNC(=O)c1c[c]cc(Cl)c1 + [H]; 472
C-H: NCCNC(=O)c1[c]ccc(Cl)c1 + [H]; 469
N-H: NCC[N]C(=O)c1cccc(Cl)c1 + [H]; 451
N-H: [NH]CCNC(=O)c1cccc(Cl)c1 + [H]; 426
C-C: NCCN[C]=O + Clc1c[c]ccc1; 423
C-N: [NH]CCN + O=[C]c1cccc(Cl)c1; 409
C-N: [CH2]CN + [NH]C(=O)c1cccc(Cl)c1; 407
C-Cl: NCCNC(=O)c1c[c]ccc1 + [Cl]; 405
C-H: NC[CH]NC(=O)c1cccc(Cl)c1 + [H]; 385
C-H: N[CH]CNC(=O)c1cccc(Cl)c1 + [H]; 384
C-N: [NH2] + [CH2]CNC(=O)c1cccc(Cl)c1; 370
C-C: [CH2]N + [CH2]NC(=O)c1cccc(Cl)c1; 327